Isomers, calculated (gas phase, 298.15 K):

**C10H18OSi (±0.9 kJ/mol)**

| isomer | ΔH relative to the lowest isomer listed (kJ/mol) |
| --- | --- |
| C[Si](C)(C)/C=C\[C@@H](C=O)C1CC1 | 4.3 |
| C[Si](C)(C)/C=C/[C@@H](C=O)C1CC1 | 0.0 |

**C5H7NO3 (±0.8 kJ/mol)**

| isomer | ΔH relative to the lowest isomer listed (kJ/mol) |
| --- | --- |
| N/C=C/[C@@H](C=O)C(=O)O | 11.2 |
| N/C=C\[C@@H](C=O)C(=O)O | 0.0 |

**C13H15FS (±1 kJ/mol)**

| isomer | ΔH relative to the lowest isomer listed (kJ/mol) |
| --- | --- |
| C=C[C@@H](CF)S/C=C\Cc1ccccc1 | 0.0 |
| C=C[C@@H](CF)S/C=C/Cc1ccccc1 | 0.5 |

**C5H10O3 (±0.8 kJ/mol)**

| isomer | ΔH relative to the lowest isomer listed (kJ/mol) |
| --- | --- |
| OC[C@@H]1CO[C@H](O)C1 | 0.0 |
| OC[C@@H]1CO[C@@H](O)C1 | 3.0 |

**C9H7NO2S (±2 kJ/mol)**

| isomer | ΔH relative to the lowest isomer listed (kJ/mol) |
| --- | --- |
| c1csc(-c2cc([C@@H]3CO3)on2)c1 | 366.7 |
| Nc1csc2ccc(C(=O)O)cc12 | 0.0 |

**C11H16Si (±2 kJ/mol)**

| isomer | ΔH relative to the lowest isomer listed (kJ/mol) |
| --- | --- |
| C=Cc1ccc([Si](C)(C)C)cc1 | 0.0 |
| C=C(c1ccccc1)[Si](C)(C)C | 3.9 |
| C[Si](C)(C)c1ccc2c(c1)CC2 | 52.8 |

**C8H8BNO4 (±3 kJ/mol)**

| isomer | ΔH relative to the lowest isomer listed (kJ/mol) |
| --- | --- |
| O=[N+]([O-])/C=C/c1cccc(B(O)O)c1 | 229.3 |
| O=C(O)OB(O)c1ccc2c(c1)CN2 | 0.0 |

**C13H21N2O3P (±1.2 kJ/mol)**

| isomer | ΔH relative to the lowest isomer listed (kJ/mol) |
| --- | --- |
| COC(=O)CC(C)(C)C#C/C(=N\O)[C@@]1(P(C)C)CN1 | 0.0 |
| COC(=O)CC(C)(C)C#C/C(=N/O)[C@@]1(P(C)C)CN1 | 9.7 |